# Conformers, calculated (isolated molecules, atoms numbered as in the SMILES, hydrogens last, from a machine-learned potential, ±0.1 kcal/mol)

## CO[C@H]1Cc2cc([Si](C)(C)C)nc(C(N)=O)c21

conformer: shape | energy above the lowest (kcal/mol)
1: C1-O2-C3-C4 173°; C6-C7-Si8-C9 -120°; N12-C13-C14-N15 7°; C13-C14-N15-H34 -175° | 0.00
2: C1-O2-C3-C4 -72°; C6-C7-Si8-C9 -3°; N12-C13-C14-N15 -3°; C13-C14-N15-H34 179° | 1.45
3: C1-O2-C3-C4 83°; C6-C7-Si8-C9 0°; N12-C13-C14-N15 9°; C13-C14-N15-H34 -6° | 1.59

## CO[C@H]1Cc2cc[nH]c2CN1

conformer: shape; energy above the lowest (kcal/mol)
1: C1-O2-C3-C4 167°; 0.00
2: C1-O2-C3-C4 172°; 0.78
3: C1-O2-C3-C4 171°; 1.54
4: C1-O2-C3-C4 -56°; 3.23
5: C1-O2-C3-C4 72°; 3.30